Vibrations (calculated, gas phase, harmonic)

**COC(=O)[C@H]1CC[C@H](N(C)C)CN1CN[C@@]12CCCC[C@@H]1CCC2, C19H35N3O2**

Frequencies (harmonic, cm-1): 16, 21, 29, 32, 47, 54, 67, 91, 115, 129, 150, 162, 167, 178, 195, 221, 224, 234, 244, 256, 270, 277, 290, 325, 341, 352, 372, 391, 414, 416, 443, 457, 462, 493, 501, 513, 545, 557, 586, 616, 658, 735, 756, 766, 775, 789, 821, 822, 859, 875, 880, 892, 899, 922, 932, 942, 944, 968, 978, 994, 1000, 1014, 1031, 1043, 1056, 1065, 1066, 1076, 1084, 1094, 1106, 1112, 1120, 1130, 1139, 1142, 1156, 1162, 1176, 1182, 1186, 1197, 1204, 1209, 1213, 1223, 1232, 1237, 1254, 1258, 1267, 1276, 1288, 1299, 1300, 1302, 1307, 1317, 1319, 1323, 1335, 1348, 1353, 1361, 1364, 1368, 1377, 1388, 1389, 1392, 1400, 1409, 1428, 1438, 1443, 1474, 1478, 1481, 1488, 1488, 1490, 1492, 1493, 1496, 1499, 1500, 1506, 1508, 1508, 1510, 1514, 1516, 1518, 1524, 1525, 1801, 2906, 2919, 2933, 2940, 2941, 2957, 3019, 3022, 3024, 3030, 3035, 3038, 3042, 3043, 3049, 3050, 3064, 3065, 3066, 3068, 3078, 3083, 3089, 3090, 3091, 3096, 3097, 3102, 3117, 3127, 3140, 3146, 3146, 3179, 3500
Zero-point energy: 336.7 kcal/mol
Entropy at 298.15 K (vibrations below 60 cm^-1 counted as 60): 691.8 J/(mol K)
Rotational constants (GHz): 0.259, 0.173, 0.115

**COc1nnc([C@](/C=N/O)(CN)C(C)C)n1C, C10H19N5O2**

Frequencies (harmonic, cm-1): 36, 48, 52, 79, 103, 121, 152, 160, 173, 178, 188, 200, 210, 231, 248, 264, 278, 296, 315, 331, 344, 348, 374, 378, 402, 419, 459, 535, 578, 636, 643, 698, 723, 759, 782, 866, 894, 932, 942, 954, 970, 976, 983, 1005, 1028, 1075, 1096, 1112, 1124, 1156, 1160, 1189, 1191, 1206, 1219, 1225, 1264, 1288, 1302, 1352, 1361, 1378, 1406, 1412, 1421, 1428, 1439, 1446, 1468, 1493, 1493, 1502, 1504, 1511, 1514, 1515, 1518, 1520, 1539, 1565, 1618, 1656, 1703, 3034, 3038, 3043, 3057, 3060, 3066, 3093, 3111, 3114, 3118, 3124, 3137, 3142, 3142, 3178, 3180, 3499, 3590, 3844
Zero-point energy: 191.9 kcal/mol
Entropy at 298.15 K (vibrations below 60 cm^-1 counted as 60): 578.3 J/(mol K)
Rotational constants (GHz): 0.649, 0.335, 0.315

**O=S(=O)(c1nccnn1)c1ccccc1/C=N\O, C10H8N4O3S**

Frequencies (harmonic, cm-1): 22, 26, 38, 57, 108, 132, 161, 180, 214, 237, 276, 289, 309, 355, 359, 374, 428, 456, 484, 498, 533, 574, 606, 616, 634, 692, 728, 764, 779, 796, 810, 868, 884, 900, 919, 948, 986, 1007, 1012, 1013, 1058, 1062, 1081, 1101, 1145, 1165, 1181, 1196, 1219, 1255, 1307, 1319, 1340, 1368, 1384, 1393, 1432, 1478, 1506, 1562, 1587, 1616, 1642, 1688, 3190, 3193, 3196, 3207, 3212, 3220, 3223, 3839
Zero-point energy: 113.6 kcal/mol
Entropy at 298.15 K (vibrations below 60 cm^-1 counted as 60): 521.3 J/(mol K)
Rotational constants (GHz): 0.575, 0.383, 0.298

**CC(C)(C)[C@H]1CS[C@H]2[C@@H](Br)CCC[C@@]21F, C12H20BrFS**

Frequencies (harmonic, cm-1): 58, 66, 102, 127, 138, 169, 210, 228, 244, 260, 270, 281, 302, 306, 314, 342, 362, 383, 404, 413, 461, 491, 520, 547, 579, 617, 710, 746, 775, 780, 810, 872, 876, 912, 939, 949, 952, 961, 976, 983, 989, 1028, 1056, 1068, 1081, 1095, 1105, 1111, 1148, 1181, 1201, 1216, 1241, 1245, 1255, 1265, 1280, 1292, 1307, 1338, 1342, 1366, 1376, 1382, 1387, 1398, 1404, 1409, 1437, 1478, 1484, 1487, 1489, 1492, 1498, 1501, 1512, 1517, 1526, 3005, 3012, 3017, 3026, 3032, 3038, 3042, 3056, 3077, 3097, 3101, 3102, 3104, 3107, 3109, 3112, 3116, 3130, 3144, 3145
Zero-point energy: 190.1 kcal/mol
Entropy at 298.15 K (vibrations below 60 cm^-1 counted as 60): 516.1 J/(mol K)
Rotational constants (GHz): 0.780, 0.284, 0.252